# Bond dissociation enthalpies, calculated (gas phase, 298.15 K, from a machine-learned potential, ±0.02 eV)

## CC#CC=NOC(=O)COC(C)=O

bond	radicals formed	bond dissociation enthalpy (eV)
C-C	methyl radical, [CH3] + [C]#CC=NOC(=O)COC(C)=O	5.571
C-C	[C]#CC + [CH]=NOC(=O)COC(C)=O	5.708
N-O	CC#CC=[N] + CC(=O)OCC([O])=O	2.373
C-O	CC#CC=N[O] + CC(=O)OC[C]=O	3.148
C-C	CC#CC=NO[C]=O + [CH2]OC(C)=O	3.852
C-O	[CH2]C(=O)ON=CC#CC + CC([O])=O	3.603
C-O	CC#CC=NOC(=O)C[O] + acetyl radical, C[C]=O	4.424
C-C	CC#CC=NOC(=O)CO[C]=O + methyl radical, [CH3]	4.172
C-H	[CH2]C#CC=NOC(=O)COC(C)=O + hydrogen atom, [H]	3.850
C-H	CC#C[C]=NOC(=O)COC(C)=O + hydrogen atom, [H]	4.333
C-H	CC#CC=NOC(=O)[CH]OC(C)=O + hydrogen atom, [H]	4.050
C-H	[CH2]C(=O)OCC(=O)ON=CC#CC + hydrogen atom, [H]	4.288

## CC(C)(C[N+](=O)[O-])C(F)(F)F

bond	radicals formed	bond dissociation enthalpy (eV)
C-C	methyl radical, [CH3] + C[C](C[N+](=O)[O-])C(F)(F)F	3.868
C-C	C[C](C)C(F)(F)F + [CH2][N+](=O)[O-]	3.753
C-C	C[C](C)C[N+](=O)[O-] + F[C](F)F	4.095
C-F	CC(C)(C[N+](=O)[O-])[C](F)F + fluorine atom, [F]	5.511
C-H	[CH2]C(C)(C[N+](=O)[O-])C(F)(F)F + hydrogen atom, [H]	4.486
C-H	CC(C)([CH][N+](=O)[O-])C(F)(F)F + hydrogen atom, [H]	4.282
C-N	[CH2]C(C)(C)C(F)(F)F + O=[N+][O-]	2.591

## C#CC[N+](=O)[O-]

bond	radicals formed	bond dissociation enthalpy (eV)
C-C	[C]#C + [CH2][N+](=O)[O-]	5.197
C-H	[C]#CC[N+](=O)[O-] + hydrogen atom, [H]	5.830
C-H	C#C[CH][N+](=O)[O-] + hydrogen atom, [H]	3.798
C-N	C#C[CH2] + O=[N+][O-]	1.936